Computed forces (±9 kJ/mol/nm), one bond to hydrogen stretched or pressed. Atoms in the order of the SMILES, hydrogens last

| molecule | bond | relaxed length (nm) | length (nm) | force on H, away from its neighbour (kJ/mol/nm) | energy above the relaxed shape (kJ/mol) |
| --- | --- | --- | --- | --- | --- |
| CN(C)[C@H]1N[C@H]1B(O)O | C3–H14 | 0.1098 | 0.1009 | 3407 | 13.7 |
| CC/C=C/N(C)Cc1ccc(C#N)cc1 | C7–H26 | 0.1092 | 0.1202 | -2503 | 15.3 |